# Isomers of C16H23N5S, calculated (gas phase, 298.15 K, ±1.3 kJ/mol)

isomer	relative enthalpy (kJ/mol)
C/C(=C/n1cncn1)[C@@]1(N(C)C)CS[C@@]2(C#N)CCCC[C@@H]12	22.3
C/C(=C/n1cncn1)[C@@]1(N(C)C)CS[C@]2(C#N)CCCC[C@@H]21	10.1
C/C(=C/n1cncn1)[C@@]1(N(C)C)CS[C@@]2(C#N)CCCC[C@H]12	4.8
C/C(=C/n1cncn1)[C@@]1(N(C)C)CS[C@]2(C#N)CCCC[C@H]21	0.0